Calculated bond strengths (isolated molecules, 298.15 K, ±0.6 kcal/mol):

1-propargylnaphthalene (C#CCc1cccc2ccccc12)

bond: radicals formed; bond dissociation enthalpy (kcal/mol)
C-C: [C]#C + [CH2]c1cccc2ccccc12; 111.1
C-C: C#C[CH2] + [c]1cccc2ccccc12; 91.2
C-H: [C]#CCc1cccc2ccccc12 + hydrogen atom ([H]); 133.4
C-H: C#C[CH]c1cccc2ccccc12 + hydrogen atom ([H]); 79.5
C-H: C#CCc1[c]ccc2ccccc12 + hydrogen atom ([H]); 113.1
C-H: C#CCc1c[c]cc2ccccc12 + hydrogen atom ([H]); 112.7
C-H: C#CCc1cc[c]c2ccccc12 + hydrogen atom ([H]); 113.3
C-H: C#CCc1cccc2[c]cccc12 + hydrogen atom ([H]); 113.0
C-H: C#CCc1cccc2c[c]ccc12 + hydrogen atom ([H]); 112.9
C-H: C#CCc1cccc2cc[c]cc12 + hydrogen atom ([H]); 112.7
C-H: C#CCc1cccc2ccc[c]c12 + hydrogen atom ([H]); 111.7

CC(C)COc1cccc(CO)c1

C-C: methyl radical ([CH3]) + C[CH]COc1cccc(CO)c1; 89.9
C-C: isopropyl radical (C[CH]C) + [CH2]Oc1cccc(CO)c1; 87.3
C-O: [CH2]C(C)C + [O]c1cccc(CO)c1; 68.2
C-O: CC(C)C[O] + OCc1c[c]ccc1; 102.2
C-C: CC(C)COc1c[c]ccc1 + [CH2]O; 99.2
C-O: [CH2]c1cccc(OCC(C)C)c1 + hydroxyl radical ([OH]); 81.5
C-H: [CH2]C(C)COc1cccc(CO)c1 + hydrogen atom ([H]); 101.9
C-H: C[C](C)COc1cccc(CO)c1 + hydrogen atom ([H]); 97.9
C-H: CC(C)[CH]Oc1cccc(CO)c1 + hydrogen atom ([H]); 96.8
C-H: CC(C)COc1[c]ccc(CO)c1 + hydrogen atom ([H]); 113.3
C-H: CC(C)COc1c[c]cc(CO)c1 + hydrogen atom ([H]); 112.6
C-H: CC(C)COc1cc[c]c(CO)c1 + hydrogen atom ([H]); 113.7
C-H: CC(C)COc1cccc([CH]O)c1 + hydrogen atom ([H]); 83.7
O-H: CC(C)COc1cccc(C[O])c1 + hydrogen atom ([H]); 105.0
C-H: CC(C)COc1[c]c(CO)ccc1 + hydrogen atom ([H]); 113.4

CC(C)c1cc[nH]n1

C-C: methyl radical ([CH3]) + C[CH]c1cc[nH]n1; 79.1
C-C: isopropyl radical (C[CH]C) + [c]1cc[nH]n1; 107.0
C-H: [CH2]C(C)c1cc[nH]n1 + hydrogen atom ([H]); 101.9
C-H: C[C](C)c1cc[nH]n1 + hydrogen atom ([H]); 87.4
C-H: CC(C)c1[c]c[nH]n1 + hydrogen atom ([H]); 120.2
C-H: CC(C)c1c[c][nH]n1 + hydrogen atom ([H]); 119.0
N-H: CC(C)C1=N[N]C=C1 + hydrogen atom ([H]); 105.6

COC(=O)c1cccc(CN)n1

C-O: methyl radical ([CH3]) + NCc1cccc(C([O])=O)n1; 87.3
C-O: methoxy radical (C[O]) + NCc1cccc([C]=O)n1; 100.5
C-C: CO[C]=O + NCc1ccc[c]n1; 100.2
C-C: COC(=O)c1ccc[c]n1 + [CH2]N; 92.7
C-N: [CH2]c1cccc(C(=O)OC)n1 + amino radical ([NH2]); 75.4
C-H: [CH2]OC(=O)c1cccc(CN)n1 + hydrogen atom ([H]); 99.1
C-H: COC(=O)c1[c]ccc(CN)n1 + hydrogen atom ([H]); 115.2
C-H: COC(=O)c1c[c]cc(CN)n1 + hydrogen atom ([H]); 112.2
C-H: COC(=O)c1cc[c]c(CN)n1 + hydrogen atom ([H]); 113.1
C-H: COC(=O)c1cccc([CH]N)n1 + hydrogen atom ([H]); 76.4
N-H: COC(=O)c1cccc(C[NH])n1 + hydrogen atom ([H]); 100.1